Bonds broken and formed, calculated (gas phase, 298.15 K, bond dissociation enthalpies in kcal/mol, machine-learned potential, ±0.6 kcal/mol)

CC(=O)CNC(=O)OCc1ccccc1 + F -> CC(=O)F + CNC(=O)OCc1ccccc1
Broken: C-C in CC(=O)CNC(=O)OCc1ccccc1 78.4, F-H in F 136.3
Formed: C-F in CC(=O)F 121.7, C-H in CNC(=O)OCc1ccccc1 94.0
ΔH = 214.7 - 215.7 = -1.0 kcal/mol

CC(=O)COC(=O)NCC(C)(C)C + O -> CO + CC(=O)COC(=O)NCC(C)C
Broken: C-C in CC(=O)COC(=O)NCC(C)(C)C 88.2, O-H in O 118.6
Formed: C-O in CO 91.8, C-H in CC(=O)COC(=O)NCC(C)C 97.1
ΔH = 206.8 - 188.9 = 17.9 kcal/mol

CC(=O)COC(=O)NCC(N)=O + N -> NN + CC(=O)COC(=O)NCC=O
Broken: N-C in CC(=O)COC(=O)NCC(N)=O 102.5, N-H in N 107.2
Formed: N-N in NN 65.4, C-H in CC(=O)COC(=O)NCC=O 90.8
ΔH = 209.7 - 156.2 = 53.5 kcal/mol